Geometry and vibrations of N#CCC(=O)c1cccc(S)c1, C9H7NOS, computed (gas phase, Å, at the energy minimum):

19
N#CCC(=O)c1cccc(S)c1 C9H7NOS
N 2.1892 -0.7629 3.0793
C 1.9324 -1.3477 2.1157
C 1.5995 -2.0716 0.8923
C 1.3234 -1.1405 -0.2934
O 2.0355 -1.2123 -1.2689
C 0.1714 -0.2022 -0.2213
C -0.6946 -0.1645 0.8701
C -1.7587 0.7303 0.8681
C -1.9587 1.5813 -0.2079
C -1.0926 1.5448 -1.3056
S -1.4172 2.6500 -2.6376
C -0.0307 0.6506 -1.3084
H 0.7265 -2.6972 1.0817
H 2.4324 -2.7099 0.6093
H -0.5468 -0.8073 1.7248
H -2.4316 0.7698 1.7122
H -2.7843 2.2800 -0.1987
H -0.3507 2.3170 -3.3702
H 0.6555 0.5923 -2.1415

Harmonic vibrations (cm^-1): 28, 62, 116, 137, 152, 154, 196, 274, 349, 358, 406, 413, 444, 487, 519, 582, 680, 687, 718, 794, 824, 912, 919, 938, 950, 965, 996, 1014, 1074, 1118, 1135, 1197, 1204, 1292, 1306, 1316, 1346, 1460, 1465, 1511, 1625, 1636, 1751, 2299, 2719, 3069, 3139, 3186, 3201, 3203, 3217
Zero-point energy: 85.1 kcal/mol
Entropy at 298.15 K (vibrations below 60 cm^-1 counted as 60): 443.6 J/(mol K)
Rotational constants (GHz): 1.682, 0.455, 0.383